Geometry, calculated (isolated molecules, Å, at the energy minimum):

**CN[C@H]1OCC[C@@H](NCc2ncccc2NC(C)=O)S1, C13H20N4O2S**

Rotational constants (GHz): 0.542, 0.153, 0.127

40
CN[C@H]1OCC[C@@H](NCc2ncccc2NC(C)=O)S1 C13H20N4O2S
H -1.01 2.81 -0.06
C -3.71 1.62 3.36
C -1.07 0.69 -0.36
H -3.25 3.30 -1.03
C -3.44 0.81 1.07
H 6.18 -0.85 -1.40
C 1.04 0.41 -1.58
C 5.13 -0.62 -1.39
H 0.03 -2.99 1.16
H 0.79 1.16 0.31
H 1.00 1.35 -2.14
C 2.49 0.03 -1.45
N 3.36 0.87 -2.01
H -2.65 1.51 3.57
H -1.47 -0.01 -1.09
H -1.12 2.32 -1.76
H -4.26 1.37 4.26
O 2.94 -3.94 0.02
N -4.10 0.66 2.32
C -1.47 2.10 -0.74
H -3.90 2.65 3.08
H 0.52 -0.35 -2.18
N 0.36 0.45 -0.28
C 4.23 -1.49 -0.79
C -2.98 2.29 -0.71
C 1.95 -3.24 0.18
H -5.09 0.69 2.17
N 1.87 -1.93 -0.21
H -3.91 0.15 0.34
H -3.46 1.58 -1.39
O -3.51 2.14 0.59
H 0.14 -4.34 0.02
C 4.66 0.54 -1.98
S -1.71 0.24 1.28
H 1.03 -1.41 0.02
H 5.34 1.24 -2.45
H 0.94 -4.46 1.59
H 4.55 -2.41 -0.33
C 2.88 -1.16 -0.81
C 0.68 -3.78 0.79

**CN[C@H]1OCC[C@H]2[C@@H]1CC[C@H]1SCCC[C@H]21, C13H23NOS**

Rotational constants (GHz): 1.030, 0.269, 0.247

39
CN[C@H]1OCC[C@H]2[C@@H]1CC[C@H]1SCCC[C@H]21 C13H23NOS
H 1.43 -1.07 1.67
H 1.99 -3.38 -3.15
H -0.60 -1.59 -0.52
H 2.08 0.89 0.77
H -0.19 0.62 -1.23
C 1.85 -2.33 -3.42
H -0.40 -0.98 3.11
H 0.78 -2.65 1.33
H 1.66 -2.76 -0.84
H 3.61 0.71 -1.12
H -1.62 3.28 2.13
C 1.66 1.00 -0.23
C -1.42 2.15 0.31
C -0.61 0.97 0.86
C 0.26 0.37 -0.27
H -2.07 1.77 -0.48
C 0.36 -1.17 -0.18
C 2.59 0.33 -1.23
C -1.51 -0.10 1.50
H -2.19 -0.48 0.73
H -0.73 2.85 -0.16
S -2.52 0.57 2.84
H 0.04 1.34 1.65
H 0.04 -1.96 -2.57
H 2.25 0.51 -2.25
H 1.43 -2.28 -4.43
C 1.43 -1.72 -1.12
C -3.30 1.95 1.97
C -0.69 -1.25 2.10
H -1.34 -2.12 2.18
H -2.78 3.71 0.87
H -3.98 1.56 1.21
H 2.83 -1.86 -3.44
H -3.90 2.47 2.72
O 2.67 -1.06 -0.97
H 1.59 2.07 -0.44
N 0.99 -1.62 -2.50
C 0.56 -1.58 1.27
C -2.26 2.87 1.35

**CN[C@H]1OCC[C@H]2[C@@H]1CC[C@@H]1SCCC[C@H]21, C13H23NOS**

Rotational constants (GHz): 1.053, 0.263, 0.252

39
CN[C@H]1OCC[C@H]2[C@@H]1CC[C@@H]1SCCC[C@H]21 C13H23NOS
H -0.57 4.53 -0.52
H 2.47 -0.85 0.12
N 1.08 -1.88 2.55
H 0.71 0.25 1.37
O -1.13 -2.04 1.75
C 0.41 -0.51 0.64
C -0.81 1.08 -0.97
C 1.65 0.57 -1.30
C 1.05 -3.15 3.25
H 0.27 2.39 0.37
H -1.75 1.14 -1.53
H 1.32 -1.52 -1.03
H -2.95 -2.15 0.93
H 2.41 0.41 -2.06
H 0.82 -1.12 3.17
C 0.31 0.84 -1.99
H -1.81 -3.34 0.29
H -1.58 0.25 0.83
H 0.54 -2.67 0.74
H 1.71 -3.09 4.12
H 1.43 -3.93 2.59
S 0.40 2.16 -3.23
H 1.96 1.44 -0.72
C 1.53 -0.65 -0.40
C -1.59 -1.34 -0.56
H 0.47 4.46 -2.78
H 0.05 -3.44 3.58
C -0.93 -0.09 0.02
H -2.51 -1.09 -1.10
H 0.06 -0.04 -2.59
H -1.47 2.48 0.50
C -0.65 2.40 -0.22
C 0.24 -1.84 1.39
C -0.65 3.62 -1.13
C -1.93 -2.29 0.60
H -0.93 -1.83 -1.28
H -1.59 3.68 -1.67
C 0.50 3.59 -2.12
H 1.46 3.59 -1.61

**CN[C@H]1OCC[C@H]2[C@@H]3CCCS[C@H]3CC[C@H]21, C13H23NOS**

Rotational constants (GHz): 0.819, 0.330, 0.291

39
CN[C@H]1OCC[C@H]2[C@@H]3CCCS[C@H]3CC[C@H]21 C13H23NOS
C -1.87 3.28 0.58
H 1.99 -0.16 2.18
H 1.25 -2.73 0.46
H 2.02 1.59 -0.89
H 2.04 -0.54 -0.12
H 0.29 3.22 -0.82
H 0.25 1.74 -2.70
C -0.75 -3.35 0.93
C 1.12 -0.02 0.18
H 0.35 0.46 2.15
H 0.60 -2.01 1.91
H -1.84 4.05 -0.19
H -1.46 3.69 1.50
O 0.93 2.82 1.05
H 0.54 -1.88 -1.82
H -0.25 -4.31 -0.94
C 1.31 0.48 1.63
C 1.00 1.20 -0.76
H -1.91 -4.60 -0.42
H -0.93 -0.62 0.51
H -1.25 1.35 0.76
S -1.73 -2.53 -1.51
H 1.34 0.37 -2.70
N -1.15 2.11 0.10
C 0.51 0.83 -2.16
C -0.02 -1.05 0.08
C -1.11 -3.85 -0.46
H 2.81 1.96 1.16
C -0.67 -0.14 -2.17
H -0.42 -4.19 1.54
H -2.91 3.01 0.74
H -1.55 0.34 -1.73
C 1.83 1.91 1.65
C 0.25 2.37 -0.13
C -0.33 -1.39 -1.37
H -0.91 -0.41 -3.20
C 0.35 -2.29 0.89
H 1.96 2.25 2.68
H -1.65 -2.93 1.40

**CN[C@H]1OCC[C@H]2[C@@H]3CCCS[C@@H]3CC[C@H]21, C13H23NOS**

Rotational constants (GHz): 1.072, 0.266, 0.257

39
CN[C@H]1OCC[C@H]2[C@@H]3CCCS[C@@H]3CC[C@H]21 C13H23NOS
S 3.88 -0.11 0.12
H 1.50 -1.77 -0.90
C 1.46 -1.54 0.17
H 2.03 -2.31 0.69
H -2.77 0.40 -0.14
H 3.89 1.89 -1.23
C -4.35 -1.53 0.57
H 4.91 0.60 -1.87
C 3.93 0.82 -1.44
C 1.33 0.93 -0.31
H 2.01 0.02 1.50
C -2.24 -0.36 0.46
H -2.68 -2.09 -0.46
H -0.02 -1.39 1.74
C -0.15 0.94 0.11
C 1.44 0.84 -1.84
C 0.01 -1.54 0.66
H 0.23 0.91 2.25
C -0.36 1.48 1.53
H -0.86 -0.69 -1.10
H 1.77 1.89 0.00
H -2.42 2.07 1.30
H -4.81 -0.84 -0.15
H -0.45 -2.51 0.47
H 2.85 -0.69 -2.47
N -2.91 -1.63 0.41
H 0.68 0.16 -2.23
H -0.02 2.52 1.58
H 1.20 1.83 -2.24
C -0.80 -0.45 -0.04
O -2.30 0.07 1.81
C -1.82 1.40 1.93
C 2.81 0.40 -2.37
H -0.68 1.62 -0.57
H -4.57 -1.17 1.57
C 2.08 -0.17 0.43
H -1.96 1.68 2.97
H -4.80 -2.51 0.45
H 2.97 0.82 -3.36